Calculated enthalpies of isomers (isolated molecules, 298.15 K)

**C16H25N3O2 (±0.3 kcal/mol)**

isomer: relative enthalpy (kcal/mol)
c1nnoc1CC[C@]12COC[C@H]1CC[C@@H]1CCNCC[C@H]12: 0.0
c1nnoc1CC[C@]12COC[C@H]1CC[C@H]1CCNCC[C@@H]12: 0.1
c1nnoc1CC[C@]12COC[C@H]1CC[C@@H]1CCNCC[C@@H]12: 1.4
c1nnoc1CC[C@]12COC[C@@H]1CC[C@H]1CCNCC[C@H]12: 3.4

**C5H12N2S (±0.18 kcal/mol)**

CSC/C=N/CCN: 0.0
CSC/C=N\CCN: 3.6

**C11H13N (±0.5 kcal/mol)**

c1cc2c(cn1)C[C@H]1CCC[C@@H]21: 0.0
CC[C@H](C)c1ccc(C#N)cc1: 2.6
CC(C)c1cccc(CC#N)c1: 3.7
CCCCc1cccc(C#N)c1: 3.9
N#CCCCCc1ccccc1: 5.1
C=C(C)/C=C/c1cccc(N)c1: 17.0
C1=CN(Cc2ccccc2)CC1: 22.7
NCCC=C=Cc1ccccc1: 39.4
c1cc(C2CC2)cc(C2CC2)n1: 40.1
C#CC[C@H](N)Cc1ccccc1: 40.7
C#Cc1ccc(C)cc1N(C)C: 49.5
CC#C[C@H]1CCC=C[C@@H]1CC#N: 49.5

**C6H7F2NO (±0.5 kcal/mol)**

COC(F)(F)n1cccc1: 0.0
C=C(/C=C/C(F)F)C(N)=O: 2.3
NCc1ccc(C(F)F)o1: 9.0
N#CC[C@H](O)/C=C/C(F)F: 12.0
CC(=O)NC#CCC(F)F: 22.1
CC(=O)NCC#CC(F)F: 26.8